**Conformers of O=[N+]([O-])/C=C/C1CC1 (calculated, isolated molecules, atoms numbered as in the SMILES, hydrogens last, from a machine-learned potential, ±0.004 eV)**

conformer	shape	ΔE (eV)
1	O1-N2-C4-C5 0°; C4-C5-C6-C7 -81°	0.000
2	O1-N2-C4-C5 -180°; C4-C5-C6-C7 35°	0.007

15
O=[N+]([O-])/C=C/C1CC1 conformer 1, 0.000 eV
O 2.8771 -1.7080 -0.2081
N 1.8788 -1.9963 0.4352
O 1.7087 -3.0538 1.0312
C 0.7883 -1.0389 0.5283
C 0.8719 0.1401 -0.0797
C -0.1933 1.1558 -0.0871
C -1.3415 0.9975 -1.0632
C -1.5778 0.8659 0.4113
H -0.0244 -1.4117 1.1267
H 1.7824 0.3553 -0.6249
H 0.1613 2.1693 0.0362
H -1.3535 0.0929 -1.6517
H -1.6943 1.8842 -1.5658
H -2.0951 1.6671 0.9150
H -1.7887 -0.1194 0.7965

15
O=[N+]([O-])/C=C/C1CC1 conformer 2, 0.007 eV
O 2.3687 -1.6602 -2.1171
N 1.8980 -0.5487 -1.9022
O 2.2077 0.4695 -2.5034
C 0.9026 -0.4797 -0.8482
C 0.3279 0.6809 -0.5405
C -0.6889 0.8681 0.5050
C -0.6231 0.0503 1.7778
C -1.6972 -0.2264 0.7833
H 0.7255 -1.4428 -0.3996
H 0.6415 1.5459 -1.1104
H -1.0456 1.8806 0.6093
H 0.1957 -0.6493 1.8543
H -0.8925 0.5471 2.6964
H -1.6162 -1.1156 0.1763
H -2.7041 0.0802 1.0190